# Calculated conformers (gas phase, atoms numbered as in the SMILES, hydrogens last, from a machine-learned potential, ±0.1 kcal/mol)

## C=C[C@H](N/C=C\C#CC)OC(C)=O

conformer: shape, relative energy (kcal/mol)
- 1: C1-C2-C3-N4 128°; C2-C3-N4-C5 -57°; C3-N4-C5-C6 -151°; C2-C3-O10-C11 -166°; C3-O10-C11-C12 -177°, 0.00
- 2: C1-C2-C3-N4 -23°; C2-C3-N4-C5 -63°; C3-N4-C5-C6 -152°; C2-C3-O10-C11 -164°; C3-O10-C11-C12 -176°, 0.39
- 3: C1-C2-C3-N4 122°; C2-C3-N4-C5 166°; C3-N4-C5-C6 154°; C2-C3-O10-C11 -146°; C3-O10-C11-C12 -177°, 0.59
- 4: C1-C2-C3-N4 -132°; C2-C3-N4-C5 166°; C3-N4-C5-C6 152°; C2-C3-O10-C11 67°; C3-O10-C11-C12 177°, 1.73
- 5: C1-C2-C3-N4 -19°; C2-C3-N4-C5 174°; C3-N4-C5-C6 -15°; C2-C3-O10-C11 -84°; C3-O10-C11-C12 -169°, 1.97

## C=C[C@H](N/C=C/C#CC)SC

- 1: C1-C2-C3-N4 10°; C2-C3-N4-C5 81°; C3-N4-C5-C6 -18°; C2-C3-S10-C11 55°, 0.00
- 2: C1-C2-C3-N4 3°; C2-C3-N4-C5 78°; C3-N4-C5-C6 2°; C2-C3-S10-C11 -165°, 0.21
- 3: C1-C2-C3-N4 18°; C2-C3-N4-C5 174°; C3-N4-C5-C6 -149°; C2-C3-S10-C11 65°, 0.84
- 4: C1-C2-C3-N4 -123°; C2-C3-N4-C5 72°; C3-N4-C5-C6 11°; C2-C3-S10-C11 -172°, 1.05
- 5: C1-C2-C3-N4 0°; C2-C3-N4-C5 -65°; C3-N4-C5-C6 158°; C2-C3-S10-C11 -171°, 1.73

## C=C[C@H](N/C=C/C#CC)c1ccc(C)cc1

- 1: C1-C2-C3-N4 5°; C2-C3-N4-C5 84°; C3-N4-C5-C6 -18°; C2-C3-C10-C11 52°, 0.00
- 2: C1-C2-C3-N4 -117°; C2-C3-N4-C5 163°; C3-N4-C5-C6 15°; C2-C3-C10-C11 93°, 0.09
- 3: C1-C2-C3-N4 123°; C2-C3-N4-C5 168°; C3-N4-C5-C6 -6°; C2-C3-C10-C11 -84°, 0.44
- 4: C1-C2-C3-N4 -131°; C2-C3-N4-C5 79°; C3-N4-C5-C6 -14°; C2-C3-C10-C11 66°, 1.00
- 5: C1-C2-C3-N4 -118°; C2-C3-N4-C5 176°; C3-N4-C5-C6 -148°; C2-C3-C10-C11 -97°, 1.19

## C=C[C@H](N/C=C\C#CC)c1ccc(C)cc1

- 1: C1-C2-C3-N4 -122°; C2-C3-N4-C5 63°; C3-N4-C5-C6 152°; C2-C3-C10-C11 -103°, 0.00
- 2: C1-C2-C3-N4 5°; C2-C3-N4-C5 68°; C3-N4-C5-C6 -155°; C2-C3-C10-C11 -143°, 0.08
- 3: C1-C2-C3-N4 12°; C2-C3-N4-C5 -179°; C3-N4-C5-C6 -150°; C2-C3-C10-C11 70°, 0.17
- 4: C1-C2-C3-N4 4°; C2-C3-N4-C5 -76°; C3-N4-C5-C6 151°; C2-C3-C10-C11 21°, 0.43
- 5: C1-C2-C3-N4 -6°; C2-C3-N4-C5 164°; C3-N4-C5-C6 148°; C2-C3-C10-C11 -132°, 0.56

## C=C[C@H](N/C=C/C#CC)c1ccc(OC)cc1

- 1: C1-C2-C3-N4 4°; C2-C3-N4-C5 85°; C3-N4-C5-C6 -18°; C2-C3-C10-C11 -140°; C12-C13-O14-C15 -180°, 0.00
- 2: C1-C2-C3-N4 -117°; C2-C3-N4-C5 163°; C3-N4-C5-C6 15°; C2-C3-C10-C11 -83°; C12-C13-O14-C15 179°, 0.17
- 3: C1-C2-C3-N4 -132°; C2-C3-N4-C5 79°; C3-N4-C5-C6 -14°; C2-C3-C10-C11 -112°; C12-C13-O14-C15 1°, 1.04
- 4: C1-C2-C3-N4 -118°; C2-C3-N4-C5 178°; C3-N4-C5-C6 -148°; C2-C3-C10-C11 -103°; C12-C13-O14-C15 -1°, 1.24
- 5: C1-C2-C3-N4 -123°; C2-C3-N4-C5 63°; C3-N4-C5-C6 148°; C2-C3-C10-C11 -97°; C12-C13-O14-C15 -179°, 1.38

## C=C[C@H](N/C=C\C#CC)c1cccs1

- 1: C1-C2-C3-N4 -120°; C2-C3-N4-C5 177°; C3-N4-C5-C6 -150°; C2-C3-C10-C11 -102°, 0.00
- 2: C1-C2-C3-N4 2°; C2-C3-N4-C5 -74°; C3-N4-C5-C6 150°; C2-C3-C10-C11 12°, 0.14
- 3: C1-C2-C3-N4 131°; C2-C3-N4-C5 170°; C3-N4-C5-C6 148°; C2-C3-C10-C11 -98°, 0.24
- 4: C1-C2-C3-N4 -121°; C2-C3-N4-C5 176°; C3-N4-C5-C6 -149°; C2-C3-C10-C11 84°, 0.56
- 5: C1-C2-C3-N4 135°; C2-C3-N4-C5 -54°; C3-N4-C5-C6 -150°; C2-C3-C10-C11 -100°, 0.72